**Enthalpies of isomers (computed, gas phase, 298.15 K)**

C7H9BrO3 (±0.2 kcal/mol)

| isomer | relative enthalpy (kcal/mol) |
| --- | --- |
| C=C(CO/C=C\Br)CC(=O)O | 0.0 |
| C=C(CO/C=C/Br)CC(=O)O | 0.7 |

C10H20O (±0.5 kcal/mol)

| isomer | relative enthalpy (kcal/mol) |
| --- | --- |
| CC(C)[C@@H]1CCCC[C@H]1CO | 0.0 |
| CC[C@@H]1CO[C@H](C(C)(C)C)C1 | 3.8 |
| CC(C)(C)CCCCCC=O | 4.3 |
| CO[C@H]1CC[C@H](C(C)C)CC1 | 6.7 |
| CO[C@@H]1CC[C@H](C(C)(C)C)C1 | 9.3 |
| CC(C)(C)C[C@@H](O)CC1CC1 | 20.5 |

C9H17N (±0.2 kcal/mol)

| isomer | relative enthalpy (kcal/mol) |
| --- | --- |
| C=C[C@@H](CN)C[C@H](C)C=C | 0.0 |
| C=C[C@@H](CN)C[C@@H](C)C=C | 1.0 |

C5H6FNSi (±0.4 kcal/mol)

| isomer | relative enthalpy (kcal/mol) |
| --- | --- |
| Fc1ncccc1[SiH3] | 0.0 |
| Fc1cccnc1[SiH3] | 8.8 |

C12H14O3 (±0.2 kcal/mol)

| isomer | relative enthalpy (kcal/mol) |
| --- | --- |
| Cc1ccc([C@@H]2COC(=O)[C@H]2CO)cc1 | 0.0 |
| Cc1ccc([C@@H]2COC(=O)[C@@H]2CO)cc1 | 1.0 |

C10H17N4O3P (±0.8 kcal/mol)

| isomer | relative enthalpy (kcal/mol) |
| --- | --- |
| CP(C)[C@@H]1CCCC[C@@H]1OC(=O)Nc1nnon1 | 0.0 |
| COCC[C@@H](C(=O)OC)[P@@](CN)c1cncnn1 | 6.0 |